Tautomers, calculated (isolated molecules, 298.15 K, machine-learned potential, ±1.7 kJ/mol):

tautomer A: tautomer B, ΔH (A to B) (kJ/mol), ΔG (A to B) (kJ/mol)
- CN1CCCC1=O: CN1CCC=C1O, 117.8, 119.6
- COC1CC(=O)N(F)C1: COC1C=C(O)N(F)C1, 61.4, 60.2
- COC1CC(=O)N(N)C1: COC1C=C(O)N(N)C1, 94.1, 97.6
- COC1CC(=O)N(O)C1: COC1C=C(O)N(O)C1, 87.2, 88.5
- COC1CNC(=O)C1: COC1C=C(O)NC1, 103.6, 105.1
- COC1CNC(=O)C1: COC1CN=C(O)C1, 46.9, 47.8
- CON1CC(F)CC1=O: CON1CC(F)C=C1O, 74.9, 76.5